Conformers (calculated, isolated molecules, atoms numbered as in the SMILES, hydrogens last, from a machine-learned potential, ±0.4 kJ/mol)

O=C(O)[C@H]1CC[C@H](O)N1B(O)O

| conformer | shape | relative energy (kJ/mol) |
| --- | --- | --- |
| 1 | O1-C2-O3-H13 -3°; O1-C2-C4-C5 -13°; C6-C7-O8-H20 -177°; C7-N9-B10-O11 -180°; N9-B10-O11-H21 -14°; hydrogen bond O8-H···O12 2.25 Å | 0.0 |
| 2 | O1-C2-O3-H13 1°; O1-C2-C4-C5 82°; C6-C7-O8-H20 -66°; C7-N9-B10-O11 168°; N9-B10-O11-H21 176°; hydrogen bond O12-H···O8 2.20 Å | 7.6 |
| 3 | O1-C2-O3-H13 2°; O1-C2-C4-C5 84°; C6-C7-O8-H20 72°; C7-N9-B10-O11 170°; N9-B10-O11-H21 175°; hydrogen bond O12-H···O8 2.16 Å | 13.4 |
| 4 | O1-C2-O3-H13 0°; O1-C2-C4-C5 -94°; C6-C7-O8-H20 85°; C7-N9-B10-O11 1°; N9-B10-O11-H21 -179° | 24.0 |
| 5 | O1-C2-O3-H13 -174°; O1-C2-C4-C5 -83°; C6-C7-O8-H20 73°; C7-N9-B10-O11 172°; N9-B10-O11-H21 176°; hydrogen bond O12-H···O8 2.15 Å | 29.0 |

O=C(O)[C@H]1CC[C@@H](O)N1B(O)O

| conformer | shape | relative energy (kJ/mol) |
| --- | --- | --- |
| 1 | O1-C2-O3-H13 0°; O1-C2-C4-C5 -81°; C6-C7-O8-H20 86°; C7-N9-B10-O11 177°; N9-B10-O11-H21 -176°; hydrogen bond O8-H···O1 2.16 Å | 0.0 |
| 2 | O1-C2-O3-H13 173°; O1-C2-C4-C5 121°; C6-C7-O8-H20 -169°; C7-N9-B10-O11 173°; N9-B10-O11-H21 -8°; hydrogen bond O3-H···O8 1.91 Å | 1.2 |
| 3 | O1-C2-O3-H13 2°; O1-C2-C4-C5 168°; C6-C7-O8-H20 -179°; C7-N9-B10-O11 -8°; N9-B10-O11-H21 177°; hydrogen bond O8-H···O11 2.23 Å; hydrogen bond O12-H···O1 1.98 Å | 2.4 |
| 4 | O1-C2-O3-H13 -1°; O1-C2-C4-C5 -146°; C6-C7-O8-H20 176°; C7-N9-B10-O11 178°; N9-B10-O11-H21 -25°; hydrogen bond O11-H···O1 1.88 Å | 3.3 |
| 5 | O1-C2-O3-H13 -173°; O1-C2-C4-C5 -68°; C6-C7-O8-H20 81°; C7-N9-B10-O11 178°; N9-B10-O11-H21 -175°; hydrogen bond O8-H···O1 2.13 Å | 17.4 |

O=C(O)[C@H]1CC[C@H](OC#Cc2cocn2)C1

| conformer | shape | relative energy (kJ/mol) |
| --- | --- | --- |
| 1 | O1-C2-O3-H17 1°; O1-C2-C4-C5 -94°; C6-C7-O8-C9 67° | 0.0 |
| 2 | O1-C2-O3-H17 1°; O1-C2-C4-C5 -90°; C6-C7-O8-C9 -178° | 0.0 |
| 3 | O1-C2-O3-H17 1°; O1-C2-C4-C5 -93°; C6-C7-O8-C9 65° | 0.5 |
| 4 | O1-C2-O3-H17 1°; O1-C2-C4-C5 -92°; C6-C7-O8-C9 -178° | 1.0 |
| 5 | O1-C2-O3-H17 -1°; O1-C2-C4-C5 -19°; C6-C7-O8-C9 -179° | 1.8 |

O=C(O)[C@H]1CC[C@H](OCC2CCCCC2)[C@H]([N+](=O)[O-])C1

| conformer | shape | relative energy (kJ/mol) |
| --- | --- | --- |
| 1 | O1-C2-O3-H21 0°; O1-C2-C4-C5 -101°; C6-C7-O8-C9 77°; C7-O8-C9-C10 174°; O8-C9-C10-C11 -62° | 0.0 |
| 2 | O1-C2-O3-H21 1°; O1-C2-C4-C5 -104°; C6-C7-O8-C9 162°; C7-O8-C9-C10 -177°; O8-C9-C10-C11 64° | 4.5 |
| 3 | O1-C2-O3-H21 1°; O1-C2-C4-C5 -95°; C6-C7-O8-C9 87°; C7-O8-C9-C10 -175°; O8-C9-C10-C11 64° | 9.0 |
| 4 | O1-C2-O3-H21 0°; O1-C2-C4-C5 -14°; C6-C7-O8-C9 66°; C7-O8-C9-C10 171°; O8-C9-C10-C11 -173° | 10.3 |
| 5 | O1-C2-O3-H21 0°; O1-C2-C4-C5 -7°; C6-C7-O8-C9 161°; C7-O8-C9-C10 -73°; O8-C9-C10-C11 -50° | 13.4 |

O=C(O)[C@H]1CC[C@@H](OCC2CCCCC2)[C@@H]([N+](=O)[O-])C1

| conformer | shape | relative energy (kJ/mol) |
| --- | --- | --- |
| 1 | O1-C2-O3-H21 -4°; O1-C2-C4-C5 12°; C6-C7-O8-C9 -165°; C7-O8-C9-C10 172°; O8-C9-C10-C11 -63°; C2 on C4 axial; O8 on C7 equatorial; N17 on C16 axial; C9 on C10 equatorial | 0.0 |
| 2 | O1-C2-O3-H21 -4°; O1-C2-C4-C5 15°; C6-C7-O8-C9 -64°; C7-O8-C9-C10 -174°; O8-C9-C10-C11 -61°; C2 on C4 axial; O8 on C7 equatorial; N17 on C16 axial; C9 on C10 equatorial | 3.1 |
| 3 | O1-C2-O3-H21 1°; O1-C2-C4-C5 -110°; C6-C7-O8-C9 -94°; C7-O8-C9-C10 -82°; O8-C9-C10-C11 -63° | 11.7 |
| 4 | O1-C2-O3-H21 -1°; O1-C2-C4-C5 -12°; C6-C7-O8-C9 -80°; C7-O8-C9-C10 -165°; O8-C9-C10-C11 -179° | 13.6 |
| 5 | O1-C2-O3-H21 1°; O1-C2-C4-C5 -109°; C6-C7-O8-C9 -137°; C7-O8-C9-C10 -178°; O8-C9-C10-C11 59° | 15.8 |

O=C(O)[C@H]1CC[C@H](OCc2cccc3cccnc23)[C@H]1F

| conformer | shape | relative energy (kJ/mol) |
| --- | --- | --- |
| 1 | O1-C2-O3-H22 -2°; O1-C2-C4-C5 -3°; C6-C7-O8-C9 175°; C7-O8-C9-C10 -63°; O8-C9-C10-C11 -79° | 0.0 |
| 2 | O1-C2-O3-H22 -2°; O1-C2-C4-C5 -2°; C6-C7-O8-C9 75°; C7-O8-C9-C10 67°; O8-C9-C10-C11 74° | 0.7 |
| 3 | O1-C2-O3-H22 0°; O1-C2-C4-C5 -171°; C6-C7-O8-C9 162°; C7-O8-C9-C10 -81°; O8-C9-C10-C11 -11° | 4.8 |
| 4 | O1-C2-O3-H22 1°; O1-C2-C4-C5 -179°; C6-C7-O8-C9 78°; C7-O8-C9-C10 177°; O8-C9-C10-C11 -1° | 5.2 |
| 5 | O1-C2-O3-H22 -2°; O1-C2-C4-C5 -38°; C6-C7-O8-C9 170°; C7-O8-C9-C10 -174°; O8-C9-C10-C11 0° | 7.9 |